## Computed bond dissociation enthalpy by substituent (isolated molecules, 298.15 K, from a machine-learned potential, ±0.03 eV)

substituent	molecule	product	bond dissociation enthalpy (eV)
trifluoromethyl	COC(=O)CNc1cccc(C(F)(F)F)c1	COC(=O)CNc1[c]c(C(F)(F)F)ccc1 + [H]	4.952
tert-butyl	COC(=O)CNc1cccc(C(C)(C)C)c1	COC(=O)CNc1[c]c(C(C)(C)C)ccc1 + [H]	4.831
mercapto	COC(=O)CNc1cccc(S)c1	COC(=O)CNc1[c]c(S)ccc1 + [H]	4.903
methoxycarbonyl	COC(=O)CNc1cccc(C(=O)OC)c1	COC(=O)CNc1[c]c(C(=O)OC)ccc1 + [H]	4.944
chloro	COC(=O)CNc1cccc(Cl)c1	COC(=O)CNc1[c]c(Cl)ccc1 + [H]	4.969
ethyl	CCc1cccc(NCC(=O)OC)c1	CCc1[c]c(NCC(=O)OC)ccc1 + [H]	4.883
ethynyl	C#Cc1cccc(NCC(=O)OC)c1	C#Cc1[c]c(NCC(=O)OC)ccc1 + [H]	4.947
nitro	COC(=O)CNc1cccc([N+](=O)[O-])c1	COC(=O)CNc1[c]c([N+](=O)[O-])ccc1 + [H]	5.014
carboxy	COC(=O)CNc1cccc(C(=O)O)c1	COC(=O)CNc1[c]c(C(=O)O)ccc1 + [H]	4.951
cyclopropyl	COC(=O)CNc1cccc(C2CC2)c1	COC(=O)CNc1[c]c(C2CC2)ccc1 + [H]	4.865
hydroxymethyl	COC(=O)CNc1cccc(CO)c1	COC(=O)CNc1[c]c(CO)ccc1 + [H]	4.923
hydroxy	COC(=O)CNc1cccc(O)c1	COC(=O)CNc1[c]c(O)ccc1 + [H]	4.974
isopropyl	COC(=O)CNc1cccc(C(C)C)c1	COC(=O)CNc1[c]c(C(C)C)ccc1 + [H]	4.856
fluoro	COC(=O)CNc1cccc(F)c1	COC(=O)CNc1[c]c(F)ccc1 + [H]	5.010
amino	COC(=O)CNc1cccc(N)c1	COC(=O)CNc1[c]c(N)ccc1 + [H]	4.923
acetamido	COC(=O)CNc1cccc(NC(C)=O)c1	COC(=O)CNc1[c]c(NC(C)=O)ccc1 + [H]	4.893
acetyl	COC(=O)CNc1cccc(C(C)=O)c1	COC(=O)CNc1[c]c(C(C)=O)ccc1 + [H]	4.902
bromo	COC(=O)CNc1cccc(Br)c1	COC(=O)CNc1[c]c(Br)ccc1 + [H]	4.946
methoxy	COC(=O)CNc1cccc(OC)c1	COC(=O)CNc1[c]c(OC)ccc1 + [H]	4.933
dimethylamino	COC(=O)CNc1cccc(N(C)C)c1	COC(=O)CNc1[c]c(N(C)C)ccc1 + [H]	4.829
cyano	COC(=O)CNc1cccc(C#N)c1	COC(=O)CNc1[c]c(C#N)ccc1 + [H]	4.972
methylsulfonyl	COC(=O)CNc1cccc(S(C)(=O)=O)c1	COC(=O)CNc1[c]c(S(C)(=O)=O)ccc1 + [H]	4.969
formyl	COC(=O)CNc1cccc(C=O)c1	COC(=O)CNc1[c]c(C=O)ccc1 + [H]	4.933
phenyl	COC(=O)CNc1cccc(-c2ccccc2)c1	COC(=O)CNc1[c]c(-c2ccccc2)ccc1 + [H]	4.883
vinyl	C=Cc1cccc(NCC(=O)OC)c1	C=Cc1[c]c(NCC(=O)OC)ccc1 + [H]	4.871
methyl	COC(=O)CNc1cccc(C)c1	COC(=O)CNc1[c]c(C)ccc1 + [H]	4.884
acetoxy	COC(=O)CNc1cccc(OC(C)=O)c1	COC(=O)CNc1[c]c(OC(C)=O)ccc1 + [H]	4.902
aminomethyl	COC(=O)CNc1cccc(CN)c1	COC(=O)CNc1[c]c(CN)ccc1 + [H]	4.881
methylthio	COC(=O)CNc1cccc(SC)c1	COC(=O)CNc1[c]c(SC)ccc1 + [H]	4.869
carbamoyl	COC(=O)CNc1cccc(C(N)=O)c1	COC(=O)CNc1[c]c(C(N)=O)ccc1 + [H]	4.858
H	COC(=O)CNc1ccccc1	COC(=O)CNc1[c]cccc1 + [H]	4.887

substituent	molecule	product	bond dissociation enthalpy (eV)
nitro	NC(=O)CNC(=O)NC[N+](=O)[O-]	NC(=O)CN[C]=O + [NH]C[N+](=O)[O-]	4.154
dimethylamino	CN(C)CNC(=O)NCC(N)=O	CN(C)C[NH] + NC(=O)CN[C]=O	4.279
methylsulfonyl	CS(=O)(=O)CNC(=O)NCC(N)=O	CS(=O)(=O)C[NH] + NC(=O)CN[C]=O	4.210
methoxycarbonyl	COC(=O)CNC(=O)NCC(N)=O	COC(=O)C[NH] + NC(=O)CN[C]=O	4.161
mercapto	NC(=O)CNC(=O)NCS	NC(=O)CN[C]=O + [NH]CS	4.062
methyl	CCNC(=O)NCC(N)=O	CC[NH] + NC(=O)CN[C]=O	4.124
phenyl	NC(=O)CNC(=O)NCc1ccccc1	NC(=O)CN[C]=O + [NH]Cc1ccccc1	4.171
cyano	N#CCNC(=O)NCC(N)=O	N#CC[NH] + NC(=O)CN[C]=O	4.127
acetyl	CC(=O)CNC(=O)NCC(N)=O	CC(=O)C[NH] + NC(=O)CN[C]=O	4.193
hydroxy	NC(=O)CNC(=O)NCO	NC(=O)CN[C]=O + [NH]CO	4.226
methoxy	COCNC(=O)NCC(N)=O	COC[NH] + NC(=O)CN[C]=O	4.179
tert-butyl	CC(C)(C)CNC(=O)NCC(N)=O	CC(C)(C)C[NH] + NC(=O)CN[C]=O	4.144
aminomethyl	NCCNC(=O)NCC(N)=O	[NH]CCN + NC(=O)CN[C]=O	4.213
formyl	NC(=O)CNC(=O)NCC=O	NC(=O)CN[C]=O + [NH]CC=O	4.181
vinyl	C=CCNC(=O)NCC(N)=O	C=CC[NH] + NC(=O)CN[C]=O	4.170
isopropyl	CC(C)CNC(=O)NCC(N)=O	CC(C)C[NH] + NC(=O)CN[C]=O	4.150
acetoxy	CC(=O)OCNC(=O)NCC(N)=O	CC(=O)OC[NH] + NC(=O)CN[C]=O	4.266
fluoro	NC(=O)CNC(=O)NCF	NC(=O)CN[C]=O + [NH]CF	4.126
carboxy	NC(=O)CNC(=O)NCC(=O)O	NC(=O)CN[C]=O + [NH]CC(=O)O	4.155
trifluoromethyl	NC(=O)CNC(=O)NCC(F)(F)F	NC(=O)CN[C]=O + [NH]CC(F)(F)F	4.161
bromo	NC(=O)CNC(=O)NCBr	NC(=O)CN[C]=O + [NH]CBr	4.154
methylthio	CSCNC(=O)NCC(N)=O	CSC[NH] + NC(=O)CN[C]=O	4.158
chloro	NC(=O)CNC(=O)NCCl	NC(=O)CN[C]=O + [NH]CCl	4.137
cyclopropyl	NC(=O)CNC(=O)NCC1CC1	NC(=O)CN[C]=O + [NH]CC1CC1	4.154
ethynyl	C#CCNC(=O)NCC(N)=O	C#CC[NH] + NC(=O)CN[C]=O	4.126
H	CNC(=O)NCC(N)=O	C[NH] + NC(=O)CN[C]=O	4.132
hydroxymethyl	NC(=O)CNC(=O)NCCO	NC(=O)CN[C]=O + [NH]CCO	4.122
carbamoyl	NC(=O)CNC(=O)NCC(N)=O	[NH]CC(N)=O + NC(=O)CN[C]=O	4.105
ethyl	CCCNC(=O)NCC(N)=O	CCC[NH] + NC(=O)CN[C]=O	4.137
benzyl	NC(=O)CNC(=O)NCCc1ccccc1	NC(=O)CN[C]=O + [NH]CCc1ccccc1	4.265
acetamido	CC(=O)NCNC(=O)NCC(N)=O	CC(=O)NC[NH] + NC(=O)CN[C]=O	4.291
amino	NCNC(=O)NCC(N)=O	[NH]CN + NC(=O)CN[C]=O	4.183